Bond dissociation enthalpies (calculated, gas phase, 298.15 K, ±3 kJ/mol)

CC(=O)c1cccc(NC(=O)CS(C)(=O)=O)c1

| bond | radicals formed | bond dissociation enthalpy (kJ/mol) |
| --- | --- | --- |
| C-H | CC(=O)c1cc[c]c(NC(=O)CS(C)(=O)=O)c1 + hydrogen atom, [H] | 476.2 |
| C-N | CC(=O)c1c[c]ccc1 + CS(=O)(=O)CC([NH])=O | 474.8 |
| C-H | CC(=O)c1c[c]cc(NC(=O)CS(C)(=O)=O)c1 + hydrogen atom, [H] | 472.9 |
| C-H | CC(=O)c1[c]ccc(NC(=O)CS(C)(=O)=O)c1 + hydrogen atom, [H] | 472.5 |
| C-H | CC(=O)c1[c]c(NC(=O)CS(C)(=O)=O)ccc1 + hydrogen atom, [H] | 469.6 |
| C-H | [CH2]S(=O)(=O)CC(=O)Nc1cccc(C(C)=O)c1 + hydrogen atom, [H] | 439.7 |
| C-H | CC(=O)c1cccc(NC(=O)[CH]S(C)(=O)=O)c1 + hydrogen atom, [H] | 416.9 |
| C-C | acetyl radical, C[C]=O + CS(=O)(=O)CC(=O)Nc1c[c]ccc1 | 410.1 |
| N-H | CC(=O)c1cccc([N]C(=O)CS(C)(=O)=O)c1 + hydrogen atom, [H] | 407.0 |
| C-H | [CH2]C(=O)c1cccc(NC(=O)CS(C)(=O)=O)c1 + hydrogen atom, [H] | 403.7 |
| C-C | CC(=O)c1cccc(N[C]=O)c1 + [CH2]S(C)(=O)=O | 381.5 |
| C-N | CC(=O)c1cccc([NH])c1 + CS(=O)(=O)C[C]=O | 373.0 |
| C-C | methyl radical, [CH3] + CS(=O)(=O)CC(=O)Nc1cccc([C]=O)c1 | 358.4 |
| C-S | CC(=O)c1cccc(NC(=O)C[S](=O)=O)c1 + methyl radical, [CH3] | 312.6 |
| C-S | [CH2]C(=O)Nc1cccc(C(C)=O)c1 + C[S](=O)=O | 286.7 |

CC(C)(C)CC(=O)Nc1cccc(C(=O)O)c1

| bond | radicals formed | bond dissociation enthalpy (kJ/mol) |
| --- | --- | --- |
| C-H | CC(C)(C)CC(=O)Nc1cc[c]c(C(=O)O)c1 + hydrogen atom, [H] | 479.5 |
| C-H | CC(C)(C)CC(=O)Nc1[c]c(C(=O)O)ccc1 + hydrogen atom, [H] | 478.7 |
| C-H | CC(C)(C)CC(=O)Nc1[c]ccc(C(=O)O)c1 + hydrogen atom, [H] | 474.1 |
| C-H | CC(C)(C)CC(=O)Nc1c[c]cc(C(=O)O)c1 + hydrogen atom, [H] | 472.6 |
| C-N | CC(C)(C)CC([NH])=O + O=C(O)c1c[c]ccc1 | 464.1 |
| C-O | CC(C)(C)CC(=O)Nc1cccc([C]=O)c1 + hydroxyl radical, [OH] | 459.4 |
| O-H | CC(C)(C)CC(=O)Nc1cccc(C([O])=O)c1 + hydrogen atom, [H] | 458.7 |
| C-C | CC(C)(C)CC(=O)Nc1c[c]ccc1 + O=[C]O | 448.2 |
| C-H | [CH2]C(C)(C)CC(=O)Nc1cccc(C(=O)O)c1 + hydrogen atom, [H] | 430.2 |
| N-H | CC(C)(C)CC(=O)[N]c1cccc(C(=O)O)c1 + hydrogen atom, [H] | 411.1 |
| C-H | CC(C)(C)[CH]C(=O)Nc1cccc(C(=O)O)c1 + hydrogen atom, [H] | 395.7 |
| C-C | [CH2]C(C)(C)C + O=[C]Nc1cccc(C(=O)O)c1 | 369.2 |
| C-C | methyl radical, [CH3] + C[C](C)CC(=O)Nc1cccc(C(=O)O)c1 | 362.9 |
| C-N | CC(C)(C)C[C]=O + [NH]c1cccc(C(=O)O)c1 | 351.7 |
| C-C | tert-butyl radical, C[C](C)C + [CH2]C(=O)Nc1cccc(C(=O)O)c1 | 347.2 |

CC(C)(C)CC(=O)Nc1cccc(C(C)(C)C)c1

| bond | radicals formed | bond dissociation enthalpy (kJ/mol) |
| --- | --- | --- |
| C-H | CC(C)(C)CC(=O)Nc1[c]ccc(C(C)(C)C)c1 + hydrogen atom, [H] | 473.4 |
| C-H | CC(C)(C)CC(=O)Nc1c[c]cc(C(C)(C)C)c1 + hydrogen atom, [H] | 470.6 |
| C-H | CC(C)(C)CC(=O)Nc1cc[c]c(C(C)(C)C)c1 + hydrogen atom, [H] | 468.8 |
| C-H | CC(C)(C)CC(=O)Nc1[c]c(C(C)(C)C)ccc1 + hydrogen atom, [H] | 466.3 |
| C-N | CC(C)(C)CC([NH])=O + CC(C)(C)c1c[c]ccc1 | 461.8 |
| C-H | [CH2]C(C)(C)CC(=O)Nc1cccc(C(C)(C)C)c1 + hydrogen atom, [H] | 429.3 |
| C-H | [CH2]C(C)(C)c1cccc(NC(=O)CC(C)(C)C)c1 + hydrogen atom, [H] | 428.2 |
| C-C | CC(C)(C)CC(=O)Nc1c[c]ccc1 + tert-butyl radical, C[C](C)C | 412.6 |
| N-H | CC(C)(C)CC(=O)[N]c1cccc(C(C)(C)C)c1 + hydrogen atom, [H] | 401.7 |
| C-H | CC(C)(C)[CH]C(=O)Nc1cccc(C(C)(C)C)c1 + hydrogen atom, [H] | 395.1 |
| C-C | [CH2]C(C)(C)C + CC(C)(C)c1cccc(N[C]=O)c1 | 366.3 |
| C-C | methyl radical, [CH3] + C[C](C)CC(=O)Nc1cccc(C(C)(C)C)c1 | 363.9 |
| C-N | CC(C)(C)C[C]=O + CC(C)(C)c1cccc([NH])c1 | 346.7 |
| C-C | tert-butyl radical, C[C](C)C + [CH2]C(=O)Nc1cccc(C(C)(C)C)c1 | 346.3 |
| C-C | C[C](C)c1cccc(NC(=O)CC(C)(C)C)c1 + methyl radical, [CH3] | 318.1 |

CC(C)(C)CC(=O)Nc1cccc(C(N)=O)c1

| bond | radicals formed | bond dissociation enthalpy (kJ/mol) |
| --- | --- | --- |
| C-H | CC(C)(C)CC(=O)Nc1[c]ccc(C(N)=O)c1 + hydrogen atom, [H] | 473.5 |
| C-H | CC(C)(C)CC(=O)Nc1c[c]cc(C(N)=O)c1 + hydrogen atom, [H] | 472.5 |
| C-H | CC(C)(C)CC(=O)Nc1cc[c]c(C(N)=O)c1 + hydrogen atom, [H] | 467.3 |
| C-N | CC(C)(C)CC([NH])=O + NC(=O)c1c[c]ccc1 | 465.7 |
| N-H | CC(C)(C)CC(=O)Nc1cccc(C([NH])=O)c1 + hydrogen atom, [H] | 463.9 |
| C-H | CC(C)(C)CC(=O)Nc1[c]c(C(N)=O)ccc1 + hydrogen atom, [H] | 460.5 |
| C-H | [CH2]C(C)(C)CC(=O)Nc1cccc(C(N)=O)c1 + hydrogen atom, [H] | 426.1 |
| C-C | CC(C)(C)CC(=O)Nc1c[c]ccc1 + N[C]=O | 423.7 |
| C-N | CC(C)(C)CC(=O)Nc1cccc([C]=O)c1 + amino radical, [NH2] | 413.0 |
| N-H | CC(C)(C)CC(=O)[N]c1cccc(C(N)=O)c1 + hydrogen atom, [H] | 406.8 |
| C-H | CC(C)(C)[CH]C(=O)Nc1cccc(C(N)=O)c1 + hydrogen atom, [H] | 395.6 |
| C-C | [CH2]C(C)(C)C + NC(=O)c1cccc(N[C]=O)c1 | 369.6 |
| C-C | methyl radical, [CH3] + C[C](C)CC(=O)Nc1cccc(C(N)=O)c1 | 362.9 |
| C-N | CC(C)(C)C[C]=O + [NH]c1cccc(C(N)=O)c1 | 350.9 |
| C-C | tert-butyl radical, C[C](C)C + [CH2]C(=O)Nc1cccc(C(N)=O)c1 | 347.1 |

CC(C)(C)CC(=O)Nc1cccc(C2CC2)c1

| bond | radicals formed | bond dissociation enthalpy (kJ/mol) |
| --- | --- | --- |
| C-H | CC(C)(C)CC(=O)Nc1[c]ccc(C2CC2)c1 + hydrogen atom, [H] | 472.5 |
| C-H | CC(C)(C)CC(=O)Nc1cc[c]c(C2CC2)c1 + hydrogen atom, [H] | 471.9 |
| C-C | CC(C)(C)CC(=O)Nc1c[c]ccc1 + [CH]1CC1 | 471.1 |
| C-H | CC(C)(C)CC(=O)Nc1c[c]cc(C2CC2)c1 + hydrogen atom, [H] | 471.0 |
| C-H | CC(C)(C)CC(=O)Nc1[c]c(C2CC2)ccc1 + hydrogen atom, [H] | 467.9 |
| C-N | CC(C)(C)CC([NH])=O + [c]1cccc(C2CC2)c1 | 460.9 |
| C-H | CC(C)(C)CC(=O)Nc1cccc(C2[CH]C2)c1 + hydrogen atom, [H] | 452.9 |
| C-H | [CH2]C(C)(C)CC(=O)Nc1cccc(C2CC2)c1 + hydrogen atom, [H] | 429.8 |
| C-H | CC(C)(C)CC(=O)Nc1cccc([C]2CC2)c1 + hydrogen atom, [H] | 409.2 |
| N-H | CC(C)(C)CC(=O)[N]c1cccc(C2CC2)c1 + hydrogen atom, [H] | 403.4 |
| C-H | CC(C)(C)[CH]C(=O)Nc1cccc(C2CC2)c1 + hydrogen atom, [H] | 395.2 |
| C-C | [CH2]C(C)(C)C + O=[C]Nc1cccc(C2CC2)c1 | 364.9 |
| C-C | methyl radical, [CH3] + C[C](C)CC(=O)Nc1cccc(C2CC2)c1 | 362.6 |
| C-N | CC(C)(C)C[C]=O + [NH]c1cccc(C2CC2)c1 | 346.5 |
| C-C | tert-butyl radical, C[C](C)C + [CH2]C(=O)Nc1cccc(C2CC2)c1 | 346.4 |

CC(C)(C)CC(=O)Nc1cccc(CN)c1

| bond | radicals formed | bond dissociation enthalpy (kJ/mol) |
| --- | --- | --- |
| C-H | CC(C)(C)CC(=O)Nc1[c]ccc(CN)c1 + hydrogen atom, [H] | 474.6 |
| C-H | CC(C)(C)CC(=O)Nc1[c]c(CN)ccc1 + hydrogen atom, [H] | 473.9 |
| C-H | CC(C)(C)CC(=O)Nc1cc[c]c(CN)c1 + hydrogen atom, [H] | 473.9 |
| C-H | CC(C)(C)CC(=O)Nc1c[c]cc(CN)c1 + hydrogen atom, [H] | 470.6 |
| C-N | CC(C)(C)CC([NH])=O + NCc1c[c]ccc1 | 462.8 |
| C-H | [CH2]C(C)(C)CC(=O)Nc1cccc(CN)c1 + hydrogen atom, [H] | 428.7 |
| N-H | CC(C)(C)CC(=O)Nc1cccc(C[NH])c1 + hydrogen atom, [H] | 417.6 |
| N-H | CC(C)(C)CC(=O)[N]c1cccc(CN)c1 + hydrogen atom, [H] | 403.5 |
| C-C | CC(C)(C)CC(=O)Nc1c[c]ccc1 + [CH2]N | 399.9 |
| C-H | CC(C)(C)[CH]C(=O)Nc1cccc(CN)c1 + hydrogen atom, [H] | 396.5 |
| C-C | [CH2]C(C)(C)C + NCc1cccc(N[C]=O)c1 | 366.4 |
| C-C | methyl radical, [CH3] + C[C](C)CC(=O)Nc1cccc(CN)c1 | 362.9 |
| C-N | CC(C)(C)C[C]=O + [NH]c1cccc(CN)c1 | 347.0 |
| C-C | tert-butyl radical, C[C](C)C + [CH2]C(=O)Nc1cccc(CN)c1 | 346.8 |
| C-H | CC(C)(C)CC(=O)Nc1cccc([CH]N)c1 + hydrogen atom, [H] | 339.0 |
| C-N | [CH2]c1cccc(NC(=O)CC(C)(C)C)c1 + amino radical, [NH2] | 308.2 |

CC(C)(C)CC(=O)Nc1cccc(CO)c1

| bond | radicals formed | bond dissociation enthalpy (kJ/mol) |
| --- | --- | --- |
| C-H | CC(C)(C)CC(=O)Nc1[c]ccc(CO)c1 + hydrogen atom, [H] | 474.5 |
| C-H | CC(C)(C)CC(=O)Nc1cc[c]c(CO)c1 + hydrogen atom, [H] | 474.5 |
| C-H | CC(C)(C)CC(=O)Nc1[c]c(CO)ccc1 + hydrogen atom, [H] | 474.5 |
| C-H | CC(C)(C)CC(=O)Nc1c[c]cc(CO)c1 + hydrogen atom, [H] | 471.0 |
| C-N | CC(C)(C)CC([NH])=O + OCc1c[c]ccc1 | 461.9 |
| O-H | CC(C)(C)CC(=O)Nc1cccc(C[O])c1 + hydrogen atom, [H] | 438.1 |
| C-H | [CH2]C(C)(C)CC(=O)Nc1cccc(CO)c1 + hydrogen atom, [H] | 429.8 |
| C-C | CC(C)(C)CC(=O)Nc1c[c]ccc1 + [CH2]O | 415.5 |
| N-H | CC(C)(C)CC(=O)[N]c1cccc(CO)c1 + hydrogen atom, [H] | 404.4 |
| C-H | CC(C)(C)[CH]C(=O)Nc1cccc(CO)c1 + hydrogen atom, [H] | 395.5 |
| C-C | [CH2]C(C)(C)C + O=[C]Nc1cccc(CO)c1 | 367.2 |
| C-C | methyl radical, [CH3] + C[C](C)CC(=O)Nc1cccc(CO)c1 | 362.8 |
| C-H | CC(C)(C)CC(=O)Nc1cccc([CH]O)c1 + hydrogen atom, [H] | 348.9 |
| C-N | CC(C)(C)C[C]=O + [NH]c1cccc(CO)c1 | 347.3 |
| C-C | tert-butyl radical, C[C](C)C + [CH2]C(=O)Nc1cccc(CO)c1 | 346.8 |
| C-O | [CH2]c1cccc(NC(=O)CC(C)(C)C)c1 + hydroxyl radical, [OH] | 341.7 |

CC(C)(C)CC(=O)Nc1cccc(F)c1

| bond | radicals formed | bond dissociation enthalpy (kJ/mol) |
| --- | --- | --- |
| C-F | CC(C)(C)CC(=O)Nc1c[c]ccc1 + fluorine atom, [F] | 529.3 |
| C-H | CC(C)(C)CC(=O)Nc1[c]c(F)ccc1 + hydrogen atom, [H] | 485.5 |
| C-H | CC(C)(C)CC(=O)Nc1cc[c]c(F)c1 + hydrogen atom, [H] | 484.9 |
| C-H | CC(C)(C)CC(=O)Nc1[c]ccc(F)c1 + hydrogen atom, [H] | 476.8 |
| C-H | CC(C)(C)CC(=O)Nc1c[c]cc(F)c1 + hydrogen atom, [H] | 473.4 |
| C-N | CC(C)(C)CC([NH])=O + Fc1c[c]ccc1 | 462.0 |
| C-H | [CH2]C(C)(C)CC(=O)Nc1cccc(F)c1 + hydrogen atom, [H] | 425.3 |
| N-H | CC(C)(C)CC(=O)[N]c1cccc(F)c1 + hydrogen atom, [H] | 408.6 |
| C-H | CC(C)(C)[CH]C(=O)Nc1cccc(F)c1 + hydrogen atom, [H] | 395.3 |
| C-C | [CH2]C(C)(C)C + O=[C]Nc1cccc(F)c1 | 368.6 |
| C-C | methyl radical, [CH3] + C[C](C)CC(=O)Nc1cccc(F)c1 | 362.6 |
| C-N | CC(C)(C)C[C]=O + [NH]c1cccc(F)c1 | 349.0 |
| C-C | tert-butyl radical, C[C](C)C + [CH2]C(=O)Nc1cccc(F)c1 | 347.0 |